Molecules relaxed and distorted: computed positions (Å); atoms in the order of the SMILES, hydrogens last

O=C1OC[C@@H](C2CC2)[C@H]1c1ccc([N+](=O)[O-])cc1

6.70 eV higher:
31
positions
O 2.61 -1.26 -2.06
C 1.44 -0.93 -2.24
O 0.41 -1.81 -2.96
C -0.81 -1.32 -2.87
C -0.89 -0.55 -1.57
C -1.33 -1.37 -0.39
C -2.60 -1.83 -0.18
C -2.03 -0.73 0.75
C 0.55 0.12 -1.64
C 0.77 0.58 -0.17
C 1.68 -0.15 0.81
C 1.77 0.32 1.99
C 1.42 1.61 2.35
N 1.66 2.19 3.70
O 1.41 3.26 3.83
O 2.30 1.48 4.26
C 0.75 2.38 1.49
C 0.52 1.84 0.07
H -1.55 -2.27 -2.94
H -0.94 -0.75 -3.83
H -1.70 0.27 -1.78
H -0.43 -2.02 -0.32
H -2.93 -2.73 0.11
H -3.50 -1.18 -0.76
H -2.23 0.16 0.68
H -1.78 -1.09 1.71
H 0.49 0.92 -2.38
H 1.95 -1.19 0.43
H 2.34 -0.25 2.82
H 0.57 3.44 1.55
H 0.11 2.50 -0.60

Relaxed:
31
positions
O 2.49 -1.21 -1.98
C 1.32 -1.01 -2.14
O 0.55 -1.80 -2.92
C -0.81 -1.33 -2.92
C -0.95 -0.51 -1.64
C -1.29 -1.38 -0.46
C -2.73 -1.70 -0.18
C -1.96 -0.79 0.74
C 0.46 0.10 -1.56
C 0.88 0.63 -0.22
C 1.57 -0.15 0.71
C 1.87 0.35 1.97
C 1.47 1.64 2.29
N 1.79 2.17 3.62
O 1.43 3.31 3.87
O 2.38 1.44 4.39
C 0.79 2.44 1.39
C 0.50 1.93 0.13
H -1.46 -2.19 -2.95
H -0.96 -0.72 -3.81
H -1.72 0.26 -1.74
H -0.58 -2.18 -0.26
H -2.98 -2.69 0.17
H -3.47 -1.25 -0.83
H -2.19 0.27 0.70
H -1.69 -1.15 1.71
H 0.51 0.92 -2.29
H 1.90 -1.14 0.44
H 2.41 -0.24 2.69
H 0.51 3.44 1.68
H -0.03 2.54 -0.58

O=[N+]([O-])OCc1ccccc1

11.25 eV higher:
18
positions
O 0.99 -1.07 3.53
N 0.53 -0.28 2.62
O 1.33 0.70 2.35
O -0.84 0.00 2.55
C -1.04 0.63 1.09
C -0.20 0.28 0.00
C -0.81 -0.79 -0.85
C -0.57 -1.53 -1.70
C 0.43 -0.77 -2.35
C 0.95 0.47 -1.86
C 0.70 0.82 -0.73
H -2.06 1.01 1.30
H -0.42 1.74 1.57
H -1.72 -1.39 -0.12
H -0.73 -2.40 -2.12
H 0.93 -0.97 -3.34
H 2.00 0.76 -2.55
H 1.21 1.89 -0.21

Relaxed:
18
positions
O 0.84 -1.03 3.60
N 0.62 -0.15 2.82
O 1.37 0.68 2.37
O -0.72 -0.11 2.40
C -0.95 0.81 1.32
C -0.43 0.31 0.01
C -0.95 -0.87 -0.53
C -0.47 -1.35 -1.74
C 0.53 -0.66 -2.42
C 1.05 0.51 -1.89
C 0.57 0.99 -0.67
H -2.04 0.87 1.32
H -0.54 1.78 1.57
H -1.72 -1.41 0.00
H -0.87 -2.27 -2.15
H 0.90 -1.04 -3.36
H 1.83 1.05 -2.41
H 0.99 1.89 -0.24

CSCN(C)C(=O)CC1CC1

Relaxed:
26
positions
C -0.36 2.56 1.18
S 0.97 3.09 0.09
C 0.50 2.18 -1.40
N 0.59 0.74 -1.27
C 1.94 0.20 -1.21
C -0.56 0.03 -1.09
O -1.66 0.58 -1.10
C -0.45 -1.45 -0.82
C -0.09 -1.71 0.63
C -1.14 -1.49 1.67
C -0.70 -2.88 1.33
H -1.33 2.87 0.79
H -0.19 3.04 2.14
H -0.35 1.48 1.31
H -0.52 2.43 -1.68
H 1.19 2.52 -2.18
H 2.46 0.41 -2.14
H 2.49 0.67 -0.39
H 1.92 -0.87 -1.05
H -1.44 -1.85 -1.02
H 0.25 -1.95 -1.49
H 0.92 -1.46 0.91
H -0.84 -1.08 2.62
H -2.11 -1.16 1.32
H -1.39 -3.50 0.77
H -0.10 -3.42 2.06

1.52 eV higher:
26
positions
C -0.36 2.50 1.21
S 1.00 3.10 0.13
C 0.50 2.19 -1.34
N 0.60 0.72 -1.30
C 1.91 0.21 -1.25
C -0.58 0.09 -1.12
O -1.61 0.57 -1.06
C -0.50 -1.51 -0.85
C -0.10 -1.65 0.58
C -1.15 -1.50 1.61
C -0.66 -2.93 1.35
H -1.26 2.88 0.81
H -0.17 3.10 2.12
H -0.38 1.47 1.35
H -0.54 2.45 -1.70
H 1.15 2.57 -2.21
H 2.41 0.42 -2.09
H 2.52 0.70 -0.45
H 1.85 -0.85 -1.11
H -1.44 -1.84 -1.00
H 0.28 -1.93 -1.49
H 0.97 -1.50 0.88
H -0.83 -1.08 2.63
H -2.09 -1.19 1.30
H -1.34 -3.47 0.73
H -0.12 -3.45 2.10